Bond dissociation enthalpies (calculated, isolated molecules, 298.15 K, some bonds left out, machine-learned potential, ±0.02 eV)

CCc1c(C)cccc1C(C)(C)C

bond  radicals formed                                   bond dissociation enthalpy (eV)
C-H   CCc1c(C)c[c]cc1C(C)(C)C + hydrogen atom, [H]      4.873
C-H   CCc1c(C)[c]ccc1C(C)(C)C + hydrogen atom, [H]      4.873
C-H   CCc1c(C(C)(C)C)[c]ccc1C + hydrogen atom, [H]      4.742
C-H   [CH2]Cc1c(C)cccc1C(C)(C)C + hydrogen atom, [H]    4.351
C-C   CCc1[c]cccc1C(C)(C)C + methyl radical, [CH3]      4.335
C-H   [CH2]C(C)(C)c1cccc(C)c1CC + hydrogen atom, [H]    4.323
C-C   ethyl radical, [CH2]C + Cc1[c]c(C(C)(C)C)ccc1     4.012
C-H   C[CH]c1c(C)cccc1C(C)(C)C + hydrogen atom, [H]     3.999
C-C   CCc1[c]cccc1C + tert-butyl radical, C[C](C)C      3.893
C-H   [CH2]c1cccc(C(C)(C)C)c1CC + hydrogen atom, [H]    3.872
C-C   CCc1c(C)cccc1[C](C)C + methyl radical, [CH3]      3.267
C-C   methyl radical, [CH3] + [CH2]c1c(C)cccc1C(C)(C)C  3.257

CC(=O)C(N)C(=O)NCC(C)C

bond  radicals formed                                    bond dissociation enthalpy (eV)
N-H   CC(=O)C(N)C(=O)[N]CC(C)C + hydrogen atom, [H]      4.848
C-N   CC(=O)C(N)[C]=O + CC(C)C[NH]                       4.446
N-H   CC(=O)C([NH])C(=O)NCC(C)C + hydrogen atom, [H]     4.428
C-H   [CH2]C(C)CNC(=O)C(N)C(C)=O + hydrogen atom, [H]    4.413
C-N   CC(=O)C(N)C([NH])=O + [CH2]C(C)C                   4.344
C-H   C[C](C)CNC(=O)C(N)C(C)=O + hydrogen atom, [H]      4.265
C-H   [CH2]C(=O)C(N)C(=O)NCC(C)C + hydrogen atom, [H]    4.150
C-H   CC(=O)C(N)C(=O)N[CH]C(C)C + hydrogen atom, [H]     4.047
C-C   C[CH]CNC(=O)C(N)C(C)=O + methyl radical, [CH3]     3.913
C-C   methyl radical, [CH3] + CC(C)CNC(=O)C(N)[C]=O      3.860
C-C   [CH2]NC(=O)C(N)C(C)=O + isopropyl radical, C[CH]C  3.546
C-N   CC(=O)[CH]C(=O)NCC(C)C + amino radical, [NH2]      3.459
C-C   acetyl radical, C[C]=O + CC(C)CNC(=O)[CH]N         3.191
C-H   CC(=O)[C](N)C(=O)NCC(C)C + hydrogen atom, [H]      3.148

CC(=O)NCS(=O)(=O)NCC(N)=O

bond  radicals formed                                     bond dissociation enthalpy (eV)
N-H   CC(=O)NCS(=O)(=O)NCC([NH])=O + hydrogen atom, [H]   4.879
N-H   CC(=O)[N]CS(=O)(=O)NCC(N)=O + hydrogen atom, [H]    4.856
N-H   CC(=O)NCS(=O)(=O)[N]CC(N)=O + hydrogen atom, [H]    4.478
C-N   CC(=O)NCS(=O)(=O)NC[C]=O + amino radical, [NH2]     4.473
C-N   acetyl radical, C[C]=O + [NH]CS(=O)(=O)NCC(N)=O     4.411
C-N   CC([NH])=O + [CH2]S(=O)(=O)NCC(N)=O                 4.390
C-H   [CH2]C(=O)NCS(=O)(=O)NCC(N)=O + hydrogen atom, [H]  4.311
C-H   CC(=O)N[CH]S(=O)(=O)NCC(N)=O + hydrogen atom, [H]   4.109
C-C   methyl radical, [CH3] + NC(=O)CNS(=O)(=O)CN[C]=O    4.015
C-N   CC(=O)NCS([NH])(=O)=O + [CH2]C(N)=O                 3.902
C-H   CC(=O)NCS(=O)(=O)N[CH]C(N)=O + hydrogen atom, [H]   3.798
C-C   [CH2]NS(=O)(=O)CNC(C)=O + N[C]=O                    3.721
N-S   CC(=O)NC[S](=O)=O + [NH]CC(N)=O                     3.291
C-S   [CH2]NC(C)=O + NC(=O)CN[S](=O)=O                    3.105

C#CCC#CCO

bond  radicals formed                        bond dissociation enthalpy (eV)
C-H   [C]#CCC#CCO + hydrogen atom, [H]       5.794
C-C   [C]#CCC#C + [CH2]O                     5.195
C-C   [C]#C + [CH2]C#CCO                     4.805
C-C   C#C[CH2] + [C]#CCO                     4.803
O-H   C#CCC#CC[O] + hydrogen atom, [H]       4.606
C-H   C#CCC#C[CH]O + hydrogen atom, [H]      3.635
C-O   C#CCC#C[CH2] + hydroxyl radical, [OH]  3.506
C-H   C#C[CH]C#CCO + hydrogen atom, [H]      3.498

CC(=O)NCOCOC(C)=O

bond  radicals formed                             bond dissociation enthalpy (eV)
N-H   CC(=O)[N]COCOC(C)=O + hydrogen atom, [H]    4.816
C-H   CC(=O)NCO[CH]OC(C)=O + hydrogen atom, [H]   4.333
C-N   acetyl radical, C[C]=O + CC(=O)OCOC[NH]     4.289
C-H   [CH2]C(=O)OCOCNC(C)=O + hydrogen atom, [H]  4.276
C-N   CC([NH])=O + [CH2]OCOC(C)=O                 4.274
C-H   [CH2]C(=O)NCOCOC(C)=O + hydrogen atom, [H]  4.265
C-O   CC(=O)NCOC[O] + acetyl radical, C[C]=O      4.246
C-H   CC(=O)N[CH]OCOC(C)=O + hydrogen atom, [H]   4.201
C-C   CC(=O)NCOCO[C]=O + methyl radical, [CH3]    4.127
C-O   [CH2]OCNC(C)=O + CC([O])=O                  4.014
C-O   CC(=O)NC[O] + [CH2]OC(C)=O                  3.948
C-C   methyl radical, [CH3] + CC(=O)OCOCN[C]=O    3.844
C-O   [CH2]NC(C)=O + CC(=O)OC[O]                  3.606

CC(C)(C)c1cccc(C2CC2)n1

bond  radicals formed                                   bond dissociation enthalpy (eV)
C-H   CC(C)(C)c1cc[c]c(C2CC2)n1 + hydrogen atom, [H]    4.831
C-H   CC(C)(C)c1[c]ccc(C2CC2)n1 + hydrogen atom, [H]    4.826
C-H   CC(C)(C)c1c[c]cc(C2CC2)n1 + hydrogen atom, [H]    4.716
C-H   CC(C)(C)c1cccc(C2[CH]C2)n1 + hydrogen atom, [H]   4.683
C-C   CC(C)(C)c1ccc[c]n1 + [CH]1CC1                     4.661
C-H   [CH2]C(C)(C)c1cccc(C2CC2)n1 + hydrogen atom, [H]  4.314
C-H   CC(C)(C)c1cccc([C]2CC2)n1 + hydrogen atom, [H]    4.285
C-C   tert-butyl radical, C[C](C)C + [c]1cccc(C2CC2)n1  4.115
C-C   methyl radical, [CH3] + C[C](C)c1cccc(C2CC2)n1    3.187